**Bond dissociation enthalpy by substituent (calculated, gas phase, 298.15 K, ±0.5 kcal/mol)**

| substituent | molecule | product | bond dissociation enthalpy (kcal/mol) |
| --- | --- | --- | --- |
| dihydroxyboryl | O=CCC(CCO)B(O)O | O=C[CH]C(CCO)B(O)O + [H] | 87.1 |
| H | O=CCCCCO | O=C[CH]CCCO + [H] | 87.4 |
| dimethylphosphino | CP(C)C(CC=O)CCO | CP(C)C([CH]C=O)CCO + [H] | 88.1 |
| methyl | CC(CC=O)CCO | CC([CH]C=O)CCO + [H] | 89.3 |
| cyclobutyl | O=CCC(CCO)C1CCC1 | O=C[CH]C(CCO)C1CCC1 + [H] | 90.1 |
| aminomethyl | NCC(CC=O)CCO | NCC([CH]C=O)CCO + [H] | 90.6 |
| trifluoromethoxy | O=CCC(CCO)OC(F)(F)F | O=C[CH]C(CCO)OC(F)(F)F + [H] | 91.2 |
| methoxy | COC(CC=O)CCO | COC([CH]C=O)CCO + [H] | 91.7 |